# Bond strengths (calculated, gas phase, 298.15 K, ±2 kJ/mol)

## O=C(CNNc1ccn[nH]1)c1nc2ccncc2[nH]1

bond	radicals formed	bond dissociation enthalpy (kJ/mol)
N-N	[NH]CC(=O)c1nc2ccncc2[nH]1 + [NH]c1ccn[nH]1	201.5
C-N	[CH2]C(=O)c1nc2ccncc2[nH]1 + [NH]Nc1ccn[nH]1	245.6
N-H	O=C(CN[N]c1ccn[nH]1)c1nc2ccncc2[nH]1 + [H] (hydrogen atom)	312.3
N-H	O=C(C[N]Nc1ccn[nH]1)c1nc2ccncc2[nH]1 + [H] (hydrogen atom)	324.4
C-H	O=C([CH]NNc1ccn[nH]1)c1nc2ccncc2[nH]1 + [H] (hydrogen atom)	327.2
C-C	O=[C]c1nc2ccncc2[nH]1 + [CH2]NNc1ccn[nH]1	358.9
C-N	[NH]NCC(=O)c1nc2ccncc2[nH]1 + [c]1ccn[nH]1	377.2
N-H	O=C(CNNC1=CC=N[N]1)c1nc2ccncc2[nH]1 + [H] (hydrogen atom)	386.3
C-C	O=[C]CNNc1ccn[nH]1 + [c]1nc2ccncc2[nH]1	438.7
C-H	O=C(CNNc1ccn[nH]1)c1nc2ccn[c]c2[nH]1 + [H] (hydrogen atom)	446.0
N-H	O=C(CNNc1ccn[nH]1)C1=Nc2ccncc2[N]1 + [H] (hydrogen atom)	447.9
C-H	O=C(CNNc1ccn[nH]1)c1nc2c[c]ncc2[nH]1 + [H] (hydrogen atom)	454.4
C-H	O=C(CNNc1ccn[nH]1)c1nc2[c]cncc2[nH]1 + [H] (hydrogen atom)	480.9
C-H	O=C(CNNc1c[c]n[nH]1)c1nc2ccncc2[nH]1 + [H] (hydrogen atom)	489.1
C-H	O=C(CNNc1[c]cn[nH]1)c1nc2ccncc2[nH]1 + [H] (hydrogen atom)	505.8

## CSCNC(=O)c1cccc(Br)c1

bond	radicals formed	bond dissociation enthalpy (kJ/mol)
C-S	C[S] + [CH2]NC(=O)c1cccc(Br)c1	281.2
C-S	[CH3] (methyl radical) + O=C(NC[S])c1cccc(Br)c1	314.6
C-Br	CSCNC(=O)c1c[c]ccc1 + [Br] (bromine atom)	342.0
C-N	[CH2]SC + [NH]C(=O)c1cccc(Br)c1	368.4
C-H	CS[CH]NC(=O)c1cccc(Br)c1 + [H] (hydrogen atom)	381.4
C-H	[CH2]SCNC(=O)c1cccc(Br)c1 + [H] (hydrogen atom)	396.0
C-N	CSC[NH] + O=[C]c1cccc(Br)c1	405.3
C-C	CSCN[C]=O + Brc1c[c]ccc1	422.3
N-H	CSC[N]C(=O)c1cccc(Br)c1 + [H] (hydrogen atom)	441.4
C-H	CSCNC(=O)c1[c]ccc(Br)c1 + [H] (hydrogen atom)	466.5
C-H	CSCNC(=O)c1[c]c(Br)ccc1 + [H] (hydrogen atom)	468.6
C-H	CSCNC(=O)c1c[c]cc(Br)c1 + [H] (hydrogen atom)	472.9
C-H	CSCNC(=O)c1cc[c]c(Br)c1 + [H] (hydrogen atom)	478.2

## CN(C)COP(=O)(O)OP(=O)(O)O

bond	radicals formed	bond dissociation enthalpy (kJ/mol)
C-N	[CH3] (methyl radical) + C[N]COP(=O)(O)OP(=O)(O)O	341.9
C-N	C[N]C + [CH2]OP(=O)(O)OP(=O)(O)O	381.6
C-H	[CH2]N(C)COP(=O)(O)OP(=O)(O)O + [H] (hydrogen atom)	401.5
C-O	[CH2]N(C)C + [O]P(=O)(O)OP(=O)(O)O	406.1
C-H	CN(C)[CH]OP(=O)(O)OP(=O)(O)O + [H] (hydrogen atom)	411.7
O-H	CN(C)COP([O])(=O)OP(=O)(O)O + [H] (hydrogen atom)	448.7
O-H	CN(C)COP(=O)(O)OP([O])(=O)O + [H] (hydrogen atom)	472.4
O-P	CN(C)C[O] + O=[P](O)OP(=O)(O)O	502.3
O-P	CN(C)COP([O])(=O)O + O=[P](O)O	520.1
O-P	CN(C)CO[P](=O)O + [O]P(=O)(O)O	523.0
O-P	CN(C)CO[P](=O)OP(=O)(O)O + [OH] (hydroxyl radical)	533.9
O-P	CN(C)COP(=O)(O)O[P](=O)O + [OH] (hydroxyl radical)	535.8